## Calculated conformers (gas phase, atoms numbered as in the SMILES, hydrogens last, ±0.4 kJ/mol)

### NCC(=O)/C=C/[C@@H](O)CO

| conformer | shape | energy above the lowest (kJ/mol) |
| --- | --- | --- |
| 1 | H11-N1-C2-C3 58°; N1-C2-C3-O4 -1°; C2-C3-C5-C6 177°; C5-C6-C7-O8 -9°; C6-C7-O8-H18 -74° | 0.0 |
| 2 | H11-N1-C2-C3 -142°; N1-C2-C3-O4 11°; C2-C3-C5-C6 -178°; C5-C6-C7-O8 -2°; C6-C7-O8-H18 169°; hydrogen bond O8-H···O10 2.24 Å | 0.8 |
| 3 | H11-N1-C2-C3 -55°; N1-C2-C3-O4 1°; C2-C3-C5-C6 -2°; C5-C6-C7-O8 -4°; C6-C7-O8-H18 169°; hydrogen bond O8-H···O10 2.25 Å | 2.1 |
| 4 | H11-N1-C2-C3 59°; N1-C2-C3-O4 0°; C2-C3-C5-C6 174°; C5-C6-C7-O8 -10°; C6-C7-O8-H18 -57° | 3.8 |
| 5 | H11-N1-C2-C3 28°; N1-C2-C3-O4 -14°; C2-C3-C5-C6 -1°; C5-C6-C7-O8 127°; C6-C7-O8-H18 -69° | 5.2 |

### NCC(=O)/C=C\[C@@H](O)CO

| conformer | shape | energy above the lowest (kJ/mol) |
| --- | --- | --- |
| 1 | H11-N1-C2-C3 61°; N1-C2-C3-O4 2°; C2-C3-C5-C6 165°; C5-C6-C7-O8 67°; C6-C7-O8-H18 -72°; hydrogen bond O8-H···O4 1.93 Å; hydrogen bond O10-H···O8 2.24 Å | 0.0 |
| 2 | H11-N1-C2-C3 -75°; N1-C2-C3-O4 148°; C2-C3-C5-C6 164°; C5-C6-C7-O8 71°; C6-C7-O8-H18 -68°; hydrogen bond O8-H···O4 1.93 Å | 5.8 |
| 3 | H11-N1-C2-C3 -165°; N1-C2-C3-O4 -135°; C2-C3-C5-C6 162°; C5-C6-C7-O8 67°; C6-C7-O8-H18 -72°; hydrogen bond O8-H···O4 1.93 Å; hydrogen bond O10-H···O8 2.24 Å | 7.6 |
| 4 | H11-N1-C2-C3 55°; N1-C2-C3-O4 0°; C2-C3-C5-C6 -158°; C5-C6-C7-O8 148°; C6-C7-O8-H18 -178°; hydrogen bond O10-H···O4 1.93 Å | 8.9 |
| 5 | H11-N1-C2-C3 57°; N1-C2-C3-O4 0°; C2-C3-C5-C6 -165°; C5-C6-C7-O8 151°; C6-C7-O8-H18 81°; hydrogen bond O8-H···O10 2.19 Å | 9.4 |

### NCC(=O)/C=C/[C@@H](O)c1ccc(N)cc1

| conformer | shape | energy above the lowest (kJ/mol) |
| --- | --- | --- |
| 1 | H16-N1-C2-C3 56°; N1-C2-C3-O4 1°; C2-C3-C5-C6 179°; C5-C6-C7-O8 -5°; C6-C7-O8-H23 168° | 0.0 |
| 2 | H16-N1-C2-C3 -58°; N1-C2-C3-O4 -2°; C2-C3-C5-C6 0°; C5-C6-C7-O8 128°; C6-C7-O8-H23 169° | 3.8 |
| 3 | H16-N1-C2-C3 -57°; N1-C2-C3-O4 1°; C2-C3-C5-C6 0°; C5-C6-C7-O8 -140°; C6-C7-O8-H23 176° | 4.0 |
| 4 | H16-N1-C2-C3 56°; N1-C2-C3-O4 1°; C2-C3-C5-C6 2°; C5-C6-C7-O8 -8°; C6-C7-O8-H23 -58° | 6.7 |
| 5 | H16-N1-C2-C3 57°; N1-C2-C3-O4 1°; C2-C3-C5-C6 -174°; C5-C6-C7-O8 125°; C6-C7-O8-H23 -51° | 7.3 |

### NCC(=O)/C=C\[C@@H](O)c1ccc(N)cc1

| conformer | shape | energy above the lowest (kJ/mol) |
| --- | --- | --- |
| 1 | H16-N1-C2-C3 -61°; N1-C2-C3-O4 -2°; C2-C3-C5-C6 -169°; C5-C6-C7-O8 145°; C6-C7-O8-H23 172° | 0.0 |
| 2 | H16-N1-C2-C3 -60°; N1-C2-C3-O4 -2°; C2-C3-C5-C6 -172°; C5-C6-C7-O8 146°; C6-C7-O8-H23 172° | 0.2 |
| 3 | H16-N1-C2-C3 -62°; N1-C2-C3-O4 -2°; C2-C3-C5-C6 -159°; C5-C6-C7-O8 -58°; C6-C7-O8-H23 60°; hydrogen bond O8-H···O4 1.82 Å | 3.9 |
| 4 | H16-N1-C2-C3 -67°; N1-C2-C3-O4 -4°; C2-C3-C5-C6 -169°; C5-C6-C7-O8 139°; C6-C7-O8-H23 -67° | 4.0 |
| 5 | H16-N1-C2-C3 -175°; N1-C2-C3-O4 143°; C2-C3-C5-C6 -37°; C5-C6-C7-O8 101°; C6-C7-O8-H23 -64°; hydrogen bond O8-H···N1 1.97 Å | 9.2 |